# Calculated conformers (isolated molecules, atoms numbered as in the SMILES, hydrogens last, from a machine-learned potential, ±0.4 kJ/mol)

## CSC#Cc1nccc(C(=O)c2cccnc2)n1

| conformer | shape | relative energy (kJ/mol) |
| --- | --- | --- |
| 1 | C8-C9-C10-O11 21°; C9-C10-C12-C13 -159° | 0.00 |
| 2 | C8-C9-C10-O11 20°; C9-C10-C12-C13 -160° | 0.03 |
| 3 | C8-C9-C10-O11 -18°; C9-C10-C12-C13 -25° | 0.72 |
| 4 | C8-C9-C10-O11 22°; C9-C10-C12-C13 -159° | 0.74 |

## CCOc1cc(C=O)cc(NC)c1B(O)O

| conformer | shape | relative energy (kJ/mol) |
| --- | --- | --- |
| 1 | C1-C2-O3-C4 179°; C2-O3-C4-C5 0°; C5-C6-C7-O8 0°; C9-C10-N11-C12 -1°; C10-C13-B14-O15 0°; hydrogen bond N11-H···O15 1.87 Å | 0.00 |
| 2 | C1-C2-O3-C4 -179°; C2-O3-C4-C5 -2°; C5-C6-C7-O8 -180°; C9-C10-N11-C12 0°; C10-C13-B14-O15 0°; hydrogen bond N11-H···O15 1.87 Å | 2.69 |
| 3 | C1-C2-O3-C4 75°; C2-O3-C4-C5 10°; C5-C6-C7-O8 -180°; C9-C10-N11-C12 -4°; C10-C13-B14-O15 -1°; hydrogen bond N11-H···O15 1.87 Å | 8.21 |